Computed conformers (gas phase, atoms numbered as in the SMILES, hydrogens last, from a machine-learned potential, ±0.1 kcal/mol):

**NCOCCc1c[nH]nn1**

conformer,shape,energy above the lowest (kcal/mol)
1,H11-N1-C2-O3 60°; N1-C2-O3-C4 180°; C2-O3-C4-C5 -174°; O3-C4-C5-C6 66°; C4-C5-C6-C7 -86°,0.00
2,H11-N1-C2-O3 -59°; N1-C2-O3-C4 180°; C2-O3-C4-C5 178°; O3-C4-C5-C6 -179°; C4-C5-C6-C7 -112°,0.43
3,H11-N1-C2-O3 55°; N1-C2-O3-C4 71°; C2-O3-C4-C5 178°; O3-C4-C5-C6 180°; C4-C5-C6-C7 115°,0.53
4,H11-N1-C2-O3 72°; N1-C2-O3-C4 -56°; C2-O3-C4-C5 -76°; O3-C4-C5-C6 77°; C4-C5-C6-C7 -140°,0.72
5,H11-N1-C2-O3 63°; N1-C2-O3-C4 115°; C2-O3-C4-C5 -69°; O3-C4-C5-C6 -55°; C4-C5-C6-C7 -75°; hydrogen bond N1-H···N10 2.29 Å,1.42

**CC(=O)[C@H](O)C(=O)OCCO**

conformer,shape,energy above the lowest (kcal/mol)
1,C1-C2-C4-O5 -48°; C2-C4-O5-H16 -106°; C2-C4-C6-O7 105°; C4-C6-O8-C9 168°; C6-O8-C9-C10 -76°; hydrogen bond O5-H···O7 2.07 Å; hydrogen bond O11-H···O3 2.06 Å,0.00
2,C1-C2-C4-O5 -32°; C2-C4-O5-H16 -106°; C2-C4-C6-O7 104°; C4-C6-O8-C9 167°; C6-O8-C9-C10 -125°; hydrogen bond O5-H···O7 2.08 Å; hydrogen bond O11-H···O3 2.01 Å,0.37

**CC/C=C/c1ncc(F)nc1Cc1ncc(/C=C\OCC)nn1**

conformer,shape,energy above the lowest (kcal/mol)
1,C1-C2-C3-C4 -117°; C3-C4-C5-N6 11°; N10-C11-C12-C13 -117°; C11-C12-C13-N14 -146°; C15-C16-C17-C18 -2°,0.00
2,C1-C2-C3-C4 -2°; C3-C4-C5-N6 10°; N10-C11-C12-C13 -119°; C11-C12-C13-N14 -144°; C15-C16-C17-C18 -4°,0.05
3,C1-C2-C3-C4 -118°; C3-C4-C5-N6 -4°; N10-C11-C12-C13 115°; C11-C12-C13-N14 138°; C15-C16-C17-C18 1°,0.18
4,C1-C2-C3-C4 -121°; C3-C4-C5-N6 -2°; N10-C11-C12-C13 5°; C11-C12-C13-N14 79°; C15-C16-C17-C18 -3°,0.61
5,C1-C2-C3-C4 1°; C3-C4-C5-N6 7°; N10-C11-C12-C13 -12°; C11-C12-C13-N14 -75°; C15-C16-C17-C18 2°,0.64

**CC/C=C\c1ncc(F)nc1Cc1ncc(/C=C/OCC)nn1**

conformer,shape,energy above the lowest (kcal/mol)
1,C1-C2-C3-C4 -128°; C3-C4-C5-N6 -43°; N10-C11-C12-C13 125°; C11-C12-C13-N14 -48°; C15-C16-C17-C18 12°,0.00
2,C1-C2-C3-C4 102°; C3-C4-C5-N6 -36°; N10-C11-C12-C13 117°; C11-C12-C13-N14 154°; C15-C16-C17-C18 -177°,0.24
3,C1-C2-C3-C4 130°; C3-C4-C5-N6 44°; N10-C11-C12-C13 -126°; C11-C12-C13-N14 49°; C15-C16-C17-C18 -177°,0.79
4,C1-C2-C3-C4 -126°; C3-C4-C5-N6 -43°; N10-C11-C12-C13 124°; C11-C12-C13-N14 -48°; C15-C16-C17-C18 178°,0.94
5,C1-C2-C3-C4 -130°; C3-C4-C5-N6 -43°; N10-C11-C12-C13 125°; C11-C12-C13-N14 -48°; C15-C16-C17-C18 177°,1.02

**CC/C=C\c1ncc(F)nc1Cc1ncc(/C=C\OCC)nn1**

conformer,shape,energy above the lowest (kcal/mol)
1,C1-C2-C3-C4 -99°; C3-C4-C5-N6 27°; N10-C11-C12-C13 -2°; C11-C12-C13-N14 86°; C15-C16-C17-C18 0°,0.00
2,C1-C2-C3-C4 -98°; C3-C4-C5-N6 26°; N10-C11-C12-C13 3°; C11-C12-C13-N14 83°; C15-C16-C17-C18 -3°,0.01
3,C1-C2-C3-C4 -139°; C3-C4-C5-N6 -36°; N10-C11-C12-C13 -84°; C11-C12-C13-N14 -44°; C15-C16-C17-C18 -1°,0.30
4,C1-C2-C3-C4 130°; C3-C4-C5-N6 -129°; N10-C11-C12-C13 -43°; C11-C12-C13-N14 -57°; C15-C16-C17-C18 5°,0.69

**C#Cn1nnnc1C(C)C**

conformer,shape,energy above the lowest (kcal/mol)
1,N6-C7-C8-C9 -22°,0.00
2,N6-C7-C8-C9 -117°,0.73